**Isomers of C8H8ClNO4, calculated (gas phase, 298.15 K, ±3 kJ/mol)**

isomer: enthalpy above the lowest of these (kJ/mol)
O=[N+]([O-])C(O)(O)Cc1ccc(Cl)cc1: 0.0
O=[N+]([O-])CC(O)(O)c1ccc(Cl)cc1: 12.6
O=[N+]([O-])c1ccc(C(O)(O)CCl)cc1: 15.3